## Acidities (computed, isolated molecules, 298.15 K, machine-learned potential, ±0.02 eV)

### CSC1COC(CN)C1

ion formed	atom	deprotonation enthalpy (eV)
CSC1COC(C[NH-])C1	N	16.912

### C=CC(CC(C=C)[N+](=O)[O-])C(C)C

ion formed	atom	deprotonation enthalpy (eV)
C=C[C-](CC(C=C)C(C)C)[N+](=O)[O-]	C	14.737

### OCc1cnn[nH]1

ion formed	atom	deprotonation enthalpy (eV)
OCc1cnn[n-]1	N	14.550
[O-]Cc1cnn[nH]1	O	15.349

### CN(C)N1CC(c2ccccc2)CC1=O

ion formed	atom	deprotonation enthalpy (eV)
CN(C)N1CC(c2ccccc2)[CH-]C1=O	C	15.866

### C=CCCCCOO

ion formed	atom	deprotonation enthalpy (eV)
C=CCCCCO[O-]	O	15.841

### CC(=O)CN(C)C(=O)CC(C)(C)C

ion formed	atom	deprotonation enthalpy (eV)
CC(=O)[CH-]N(C)C(=O)CC(C)(C)C	C	15.197
[CH2-]C(=O)CN(C)C(=O)CC(C)(C)C	C	15.441
CC(=O)CN(C)C(=O)[CH-]C(C)(C)C	C	15.823

### COC(=O)CCCCCC1CC1

ion formed	atom	deprotonation enthalpy (eV)
COC(=O)[CH-]CCCCC1CC1	C	16.023

### C=C=CS

ion formed	atom	deprotonation enthalpy (eV)
C=C=C[S-]	S	14.885

### C=CCCC(CN)CC(=O)OC

ion formed	atom	deprotonation enthalpy (eV)
C=CCCC([CH-]C(=O)OC)CN	C	15.803
C=CCCC(C[NH-])CC(=O)OC	N	16.859